## Electron affinities of radicals, calculated (isolated molecules, 298.15 K, from a machine-learned potential, ±0.4 kcal/mol)

radical: anion, electron affinity (kcal/mol)
[NH]CC1COCO1: [NH-]CC1COCO1, 24.3
N#C[C]1COCO1: N#C[C-]1COCO1, 35.2
N#C[CH]C1COCO1: N#C[CH-]C1COCO1, 48.5